## Geometry (calculated, isolated molecules, Å, at the energy minimum)

### COC[C@H]1C=C(Br)C1, C6H9BrO

17
COC[C@H]1C=C(Br)C1 C6H9BrO
Br 3.395 1.360 -2.271
C 2.161 0.846 -0.963
H 0.060 1.429 -1.310
C 0.798 0.300 0.483
H 2.811 -0.960 0.166
C 2.140 -0.150 -0.074
H 0.915 2.463 -0.137
H -0.184 -1.570 0.899
O -1.536 -0.027 0.676
C 0.849 1.463 -0.561
C -2.650 -0.877 0.536
H -2.771 -1.203 -0.502
H -3.528 -0.314 0.838
H 0.828 0.648 1.515
C -0.341 -0.668 0.293
H -2.553 -1.762 1.172
H -0.394 -0.978 -0.760

Rotational constants (GHz): 5.755, 0.446, 0.437

### CSc1ccc(N(C)CC(F)(F)F)cc1, C10H12F3NS

27
CSc1ccc(N(C)CC(F)(F)F)cc1 C10H12F3NS
H 1.124 -2.803 1.364
C 0.059 -2.542 1.356
H 1.723 -0.623 -2.741
C -0.006 1.041 0.272
H -0.870 2.487 -3.772
F -2.194 -1.502 3.365
C 0.380 1.803 -0.818
H 0.333 0.455 2.700
S 1.483 2.196 -3.314
H -0.420 -2.993 2.219
H 0.148 2.635 -5.218
C -1.534 -0.342 3.284
H -0.530 1.521 1.086
N -0.163 -1.111 1.396
F -1.459 0.165 4.522
H -0.222 1.027 -4.562
C 1.233 -0.155 -1.899
C 0.235 -0.342 0.303
C 0.859 -0.927 -0.806
H 0.403 -1.155 3.409
H 1.073 -1.984 -0.821
C 1.000 1.217 -1.922
H 0.188 2.867 -0.822
C -0.023 2.065 -4.307
C -0.145 -0.523 2.709
H -0.397 -2.966 0.464
F -2.280 0.490 2.554

Rotational constants (GHz): 1.310, 0.220, 0.202

### C#CC/C=C\CO[C@H](C=C)C(=O)O, C10H12O3

25
C#CC/C=C\CO[C@H](C=C)C(=O)O C10H12O3
C -1.943 -1.708 0.319
C -1.820 -2.917 -0.223
C 0.933 -0.120 -1.205
C 1.058 2.162 1.189
C 2.467 0.168 0.769
H 0.756 0.956 -1.131
H -1.568 0.312 -2.180
C -1.132 -0.515 -0.092
C 1.831 -0.606 -0.112
H 3.116 2.053 1.544
H -2.667 -1.511 1.098
H 1.370 -0.334 -2.179
O -2.738 1.201 0.407
C 2.391 1.681 0.822
H 3.092 -0.306 1.514
H 2.669 2.112 -0.142
H -2.442 -3.732 0.114
O -0.315 -0.824 -1.206
H -1.056 2.811 1.692
H -0.528 -0.170 0.752
H 1.952 -1.681 -0.055
C -0.058 2.523 1.469
O -2.173 0.923 -1.730
C -2.092 0.632 -0.427
H -1.103 -3.108 -1.007

Rotational constants (GHz): 1.035, 0.628, 0.487

### COC(=O)c1csnc1CC=O, C7H7NO3S

19
COC(=O)c1csnc1CC=O C7H7NO3S
H 2.198 -0.887 -2.341
O -1.286 0.353 1.693
C -0.224 0.178 0.894
H -0.280 1.002 3.390
H -2.440 -1.636 0.444
H 2.414 1.628 -2.044
O 0.407 1.581 -2.048
C 1.481 1.058 -1.895
C -1.599 -1.620 -0.229
C -0.486 -0.821 -0.156
C -1.088 1.316 2.734
H -0.847 2.286 2.307
S -1.465 -2.624 -1.580
H 2.343 -0.408 -0.648
C 1.683 -0.391 -1.517
C 0.400 -1.100 -1.240
O 0.821 0.768 1.033
H -2.028 1.356 3.273
N -0.005 -2.039 -2.071

Rotational constants (GHz): 1.065, 0.740, 0.489